Computed vibrations (isolated molecules, harmonic)

C[S@@](=O)[C@@H]1CCC=C[C@H]1c1ccccc1, C13H16OS:

Frequencies (harmonic, cm-1): 34, 55, 72, 87, 128, 182, 204, 209, 247, 253, 310, 320, 361, 381, 405, 412, 446, 539, 549, 611, 628, 687, 694, 704, 715, 775, 793, 846, 864, 888, 922, 940, 953, 959, 984, 991, 994, 1001, 1008, 1019, 1050, 1057, 1090, 1096, 1103, 1106, 1173, 1181, 1193, 1199, 1216, 1231, 1270, 1285, 1301, 1330, 1340, 1354, 1370, 1376, 1380, 1421, 1454, 1470, 1484, 1488, 1502, 1531, 1631, 1651, 1699, 3006, 3019, 3028, 3040, 3046, 3071, 3119, 3151, 3153, 3165, 3170, 3174, 3174, 3187, 3196, 3208
Zero-point energy: 163.1 kcal/mol
Entropy at 298.15 K (vibrations below 60 cm^-1 counted as 60): 492.2 J/(mol K)
Rotational constants (GHz): 0.768, 0.457, 0.328

C[S@@](=O)[C@H]1CCC=C[C@H]1c1ccccc1, C13H16OS:

Frequencies (harmonic, cm-1): 45, 64, 84, 87, 140, 156, 196, 215, 246, 261, 290, 330, 358, 403, 410, 417, 454, 522, 552, 621, 631, 696, 707, 715, 725, 773, 787, 847, 868, 880, 918, 943, 945, 954, 986, 995, 998, 1003, 1008, 1020, 1049, 1055, 1074, 1092, 1106, 1109, 1166, 1173, 1196, 1206, 1228, 1236, 1276, 1287, 1323, 1332, 1335, 1349, 1374, 1380, 1386, 1424, 1456, 1473, 1484, 1487, 1504, 1531, 1630, 1650, 1701, 3020, 3022, 3045, 3054, 3064, 3067, 3102, 3152, 3156, 3160, 3176, 3177, 3183, 3191, 3197, 3207
Zero-point energy: 163.4 kcal/mol
Entropy at 298.15 K (vibrations below 60 cm^-1 counted as 60): 490.0 J/(mol K)
Rotational constants (GHz): 0.704, 0.506, 0.352